Calculated conformers (gas phase, atoms numbered as in the SMILES, hydrogens last, machine-learned potential, ±0.4 kJ/mol):

CC(=O)O/C=C/C=C/C=C\OC(F)(F)F

conformer	shape	energy above the lowest (kJ/mol)
1	C1-C2-O4-C5 180°; C2-O4-C5-C6 179°; C5-C6-C7-C8 180°; C7-C8-C9-C10 180°; C9-C10-O11-C12 -176°	0.00
2	C1-C2-O4-C5 -179°; C2-O4-C5-C6 -179°; C5-C6-C7-C8 180°; C7-C8-C9-C10 0°; C9-C10-O11-C12 180°	10.43
3	C1-C2-O4-C5 -179°; C2-O4-C5-C6 -175°; C5-C6-C7-C8 31°; C7-C8-C9-C10 -180°; C9-C10-O11-C12 175°	13.64
4	C1-C2-O4-C5 -180°; C2-O4-C5-C6 5°; C5-C6-C7-C8 -180°; C7-C8-C9-C10 180°; C9-C10-O11-C12 -176°	14.20

CC(=O)O/C=C/C=C\C=C/OC(F)(F)F

conformer	shape	energy above the lowest (kJ/mol)
1	C1-C2-O4-C5 180°; C2-O4-C5-C6 180°; C5-C6-C7-C8 -180°; C7-C8-C9-C10 -180°; C9-C10-O11-C12 178°	0.00
2	C1-C2-O4-C5 -180°; C2-O4-C5-C6 0°; C5-C6-C7-C8 180°; C7-C8-C9-C10 -180°; C9-C10-O11-C12 177°	12.15
3	C1-C2-O4-C5 -177°; C2-O4-C5-C6 -170°; C5-C6-C7-C8 -38°; C7-C8-C9-C10 173°; C9-C10-O11-C12 179°	12.35
4	C1-C2-O4-C5 179°; C2-O4-C5-C6 178°; C5-C6-C7-C8 -177°; C7-C8-C9-C10 50°; C9-C10-O11-C12 -162°	13.48
5	C1-C2-O4-C5 -180°; C2-O4-C5-C6 179°; C5-C6-C7-C8 -178°; C7-C8-C9-C10 51°; C9-C10-O11-C12 175°	13.72

CC(=O)O/C=C/C=C\C=C\OC(F)(F)F

conformer	shape	energy above the lowest (kJ/mol)
1	C1-C2-O4-C5 180°; C2-O4-C5-C6 180°; C5-C6-C7-C8 180°; C7-C8-C9-C10 -180°; C9-C10-O11-C12 -180°	0.00
2	C1-C2-O4-C5 179°; C2-O4-C5-C6 178°; C5-C6-C7-C8 -175°; C7-C8-C9-C10 42°; C9-C10-O11-C12 -177°	11.89
3	C1-C2-O4-C5 -180°; C2-O4-C5-C6 2°; C5-C6-C7-C8 -180°; C7-C8-C9-C10 180°; C9-C10-O11-C12 -180°	12.84
4	C1-C2-O4-C5 -180°; C2-O4-C5-C6 -177°; C5-C6-C7-C8 41°; C7-C8-C9-C10 -175°; C9-C10-O11-C12 173°	13.31
5	C1-C2-O4-C5 -179°; C2-O4-C5-C6 45°; C5-C6-C7-C8 165°; C7-C8-C9-C10 -35°; C9-C10-O11-C12 174°	23.09